Computed bonds broken and formed (gas phase, 298.15 K, bond dissociation enthalpies in kJ/mol, ±2 kJ/mol)

O=C(CC(F)(F)F)NCCO + C (methane) → CNCCO + O=CCC(F)(F)F; broken N-C in O=C(CC(F)(F)F)NCCO 410.5, C-H in C (methane) 438.0; formed N-C in CNCCO 341.6, C-H in O=CCC(F)(F)F 376.5; ΔH 848.5 - 718.1 = 130.4 kJ/mol

CC(=O)OC1CCCCC1C(F)(F)F + C (methane) → CC(F)(F)F + CC(=O)OC1CCCCC1 (acetoxycyclohexane); broken C-C in CC(=O)OC1CCCCC1C(F)(F)F 415.3, C-H in C (methane) 438.0; formed C-C in CC(F)(F)F 430.4, C-H in CC(=O)OC1CCCCC1 (acetoxycyclohexane) 419.1; ΔH 853.3 - 849.5 = 3.8 kJ/mol